## Proton affinities, calculated (isolated molecules, 298.15 K, from a machine-learned potential, ±0.03 eV)

### C#CC[Si](C)(CC=C)c1ccc(C(=O)O)c(C(C)=O)c1

ion formed	atom	proton affinity (eV)
C#CC[Si](C)(CC=C)c1ccc(C(=O)O)c(C(C)=[OH+])c1	O	9.600

### C#CC[Si](C)(COCC)c1nnns1

ion formed	atom	proton affinity (eV)
C#CC[Si](C)(COCC)c1[nH+]nns1	N	9.578
C#CC[Si](C)(COCC)c1n[nH+]ns1	N	9.255
C#CC[Si](C)(COCC)c1nn[nH+]s1	N	8.965

### C#CCc1cc(F)ccc1C#CC1CC(Br)C(C)N(CN)C1

ion formed	atom	proton affinity (eV)
C#CCc1cc(F)ccc1C#CC1CC(Br)C(C)[NH+](CN)C1	N	10.179
C#CCc1cc(F)ccc1C#CC1CC(Br)C(C)N(C[NH3+])C1	N	9.911